Conformers, calculated (gas phase, atoms numbered as in the SMILES, hydrogens last, ±0.4 kJ/mol)

**CO[C@@](O)(CS)P(C)C**

conformer,shape,energy above the lowest (kJ/mol)
1,C1-O2-C3-O4 45°; O2-C3-O4-H13 76°; O2-C3-C5-S6 -71°; C3-C5-S6-H16 63°; O2-C3-P7-C8 -75°,0.0
2,C1-O2-C3-O4 48°; O2-C3-O4-H13 71°; O2-C3-C5-S6 -69°; C3-C5-S6-H16 -113°; O2-C3-P7-C8 -74°,7.6
3,C1-O2-C3-O4 -56°; O2-C3-O4-H13 -74°; O2-C3-C5-S6 54°; C3-C5-S6-H16 -41°; O2-C3-P7-C8 -48°,13.3
4,C1-O2-C3-O4 68°; O2-C3-O4-H13 58°; O2-C3-C5-S6 69°; C3-C5-S6-H16 -53°; O2-C3-P7-C8 96°,14.8
5,C1-O2-C3-O4 -64°; O2-C3-O4-H13 -58°; O2-C3-C5-S6 57°; C3-C5-S6-H16 180°; O2-C3-P7-C8 175°,17.9

**CO[C@@](O)(CS)c1ccc([N+](=O)[O-])cc1**

conformer,shape,energy above the lowest (kJ/mol)
1,C1-O2-C3-O4 55°; O2-C3-O4-H19 74°; O2-C3-C5-S6 -68°; C3-C5-S6-H22 63°; O2-C3-C7-C8 142°,0.0
2,C1-O2-C3-O4 58°; O2-C3-O4-H19 69°; O2-C3-C5-S6 -177°; C3-C5-S6-H22 -70°; O2-C3-C7-C8 141°,16.2
3,C1-O2-C3-O4 56°; O2-C3-O4-H19 62°; O2-C3-C5-S6 61°; C3-C5-S6-H22 81°; O2-C3-C7-C8 -33°,19.5
4,C1-O2-C3-O4 -62°; O2-C3-O4-H19 -65°; O2-C3-C5-S6 52°; C3-C5-S6-H22 165°; O2-C3-C7-C8 -19°,20.7

**CO[C@@](O)(CSC)B(O)O**

conformer,shape,energy above the lowest (kJ/mol)
1,C1-O2-C3-O4 70°; O2-C3-O4-H14 64°; O2-C3-C5-S6 -174°; C3-C5-S6-C7 -158°; O2-C3-B8-O9 119°; hydrogen bond O9-H···O4 2.15 Å,0.0
2,C1-O2-C3-O4 -62°; O2-C3-O4-H14 -70°; O2-C3-C5-S6 54°; C3-C5-S6-C7 161°; O2-C3-B8-O9 5°; hydrogen bond O9-H···O2 2.10 Å,2.5
3,C1-O2-C3-O4 51°; O2-C3-O4-H14 -92°; O2-C3-C5-S6 173°; C3-C5-S6-C7 -95°; O2-C3-B8-O9 160°; hydrogen bond O10-H···O2 2.29 Å,14.4
4,C1-O2-C3-O4 -61°; O2-C3-O4-H14 -81°; O2-C3-C5-S6 166°; C3-C5-S6-C7 86°; O2-C3-B8-O9 101°; hydrogen bond O4-H···O9 2.24 Å,18.5
5,C1-O2-C3-O4 72°; O2-C3-O4-H14 -61°; O2-C3-C5-S6 -180°; C3-C5-S6-C7 -151°; O2-C3-B8-O9 132°,20.8

**CO[C@@](O)(CSC)C(C)C**

conformer,shape,energy above the lowest (kJ/mol)
1,C1-O2-C3-O4 -64°; O2-C3-O4-H14 -60°; O2-C3-C5-S6 58°; C3-C5-S6-C7 177°; O2-C3-C8-C9 63°,0.0
2,C1-O2-C3-O4 -61°; O2-C3-O4-H14 -62°; O2-C3-C5-S6 167°; C3-C5-S6-C7 79°; O2-C3-C8-C9 58°,0.7
3,C1-O2-C3-O4 14°; O2-C3-O4-H14 77°; O2-C3-C5-S6 -72°; C3-C5-S6-C7 83°; O2-C3-C8-C9 57°,1.5
4,C1-O2-C3-O4 171°; O2-C3-O4-H14 69°; O2-C3-C5-S6 -65°; C3-C5-S6-C7 81°; O2-C3-C8-C9 54°,3.7
5,C1-O2-C3-O4 -65°; O2-C3-O4-H14 -58°; O2-C3-C5-S6 54°; C3-C5-S6-C7 97°; O2-C3-C8-C9 53°,5.3